Tautomers (computed, isolated molecules, 298.15 K, machine-learned potential, ±0.7 kcal/mol)

tautomer A	tautomer B	ΔH (A to B) (kcal/mol)	ΔG (A to B) (kcal/mol)
C=C(O)Oc1cccc(NC(O)C=S)c1	CC(=O)Oc1cccc(NC(=O)CS)c1	-52.2	-52.9
CC(=O)Oc1cccc(NC(O)C=S)c1	CC(=O)Oc1cccc(NC(=O)CS)c1	-28.1	-28.3
C=C(O)Oc1cccc(NC(O)=CS)c1	CC(=O)Oc1cccc(NC(=O)CS)c1	-44.6	-45.4
CC(=O)Oc1cccc(NC(O)=CS)c1	CC(=O)Oc1cccc(NC(=O)CS)c1	-19.4	-19.5
CC(=O)c1cccc(N=C(O)CC(=O)O)c1	CC(=O)c1cccc(NC(=O)CC(=O)O)c1	-12.4	-12.7
CC(=O)c1cccc(NC(O)=CC(=O)O)c1	CC(=O)c1cccc(NC(=O)CC(=O)O)c1	-8.4	-9.4
C=C(O)c1cccc(NC(=O)CC(=O)O)c1	CC(=O)c1cccc(NC(=O)CC(=O)O)c1	-12.6	-12.9
C=C(O)c1cccc(NC(O)=CC(=O)O)c1	CC(=O)c1cccc(NC(=O)CC(=O)O)c1	-20.1	-21.4
CC(=O)c1cccc(NC(O)=CC(C)(C)C)c1	CC(=O)c1cccc(NC(=O)CC(C)(C)C)c1	-25.3	-25.2
C=C(O)c1cccc(NC(O)=CC(C)(C)C)c1	CC(=O)c1cccc(NC(=O)CC(C)(C)C)c1	-38.6	-38.8
C=C(O)c1cccc(N=C(O)CC(C)(C)C)c1	CC(=O)c1cccc(NC(=O)CC(C)(C)C)c1	-24.1	-24.3
CC(=O)c1cccc(N=C(O)CC(C)(C)C)c1	CC(=O)c1cccc(NC(=O)CC(C)(C)C)c1	-11.0	-11.2
C=C(O)c1cccc(N=C(O)CC(F)(F)F)c1	CC(=O)c1cccc(NC(=O)CC(F)(F)F)c1	-23.7	-24.1
C=C(O)c1cccc(NC(O)=CC(F)(F)F)c1	CC(=O)c1cccc(NC(=O)CC(F)(F)F)c1	-33.9	-34.3
CC(=O)c1cccc(N=C(O)CC(F)(F)F)c1	CC(=O)c1cccc(NC(=O)CC(F)(F)F)c1	-11.2	-11.5
CC(=O)c1cccc(NC(O)=CC(F)(F)F)c1	CC(=O)c1cccc(NC(=O)CC(F)(F)F)c1	-20.4	-20.6
CC(=O)c1cccc(NC(O)=CC2CC2)c1	CC(=O)c1cccc(NC(=O)CC2CC2)c1	-23.4	-23.4
C=C(O)c1cccc(N=C(O)CC2CC2)c1	CC(=O)c1cccc(NC(=O)CC2CC2)c1	-23.7	-24.3
C=C(O)c1cccc(NC(=O)CC2CC2)c1	CC(=O)c1cccc(NC(=O)CC2CC2)c1	-12.7	-13.0
C=C(O)c1cccc(NC(O)=CC2CC2)c1	CC(=O)c1cccc(NC(=O)CC2CC2)c1	-35.9	-36.3
C=C(O)c1cccc(NC(=O)C=CO)c1	CC(=O)c1cccc(NC(=O)CC=O)c1	-11.0	-12.3
CC(=O)c1cccc(N=C(O)CC=O)c1	CC(=O)c1cccc(NC(=O)CC=O)c1	-12.6	-12.6
C=C(O)c1cccc(N=C(O)CC=O)c1	CC(=O)c1cccc(NC(=O)CC=O)c1	-25.3	-25.4
CC(=O)c1cccc(NC(=O)C=CO)c1	CC(=O)c1cccc(NC(=O)CC=O)c1	2.0	1.1
C=C(O)c1cccc(NC(=O)CN(C)C)c1	CC(=O)c1cccc(NC(=O)CN(C)C)c1	-12.7	-13.0
CC(=O)c1cccc(N=C(O)CN(C)C)c1	CC(=O)c1cccc(NC(=O)CN(C)C)c1	-13.1	-13.2
C=C(O)c1cccc(N=C(O)CN(C)C)c1	CC(=O)c1cccc(NC(=O)CN(C)C)c1	-25.9	-26.4
CC(=O)c1cccc(NC(O)=CN(C)C)c1	CC(=O)c1cccc(NC(=O)CN(C)C)c1	-23.2	-22.8
CC(=O)c1cccc(N=C(O)CN)c1	CC(=O)c1cccc(NC(=O)CN)c1	-13.3	-13.4
CC(=O)c1cccc(NC(O)C=N)c1	CC(=O)c1cccc(NC(=O)CN)c1	-22.2	-22.4
CC(=O)c1cccc(NC(O)=CN)c1	CC(=O)c1cccc(NC(=O)CN)c1	-23.8	-23.5
C=C(O)c1cccc(NC(O)=CN)c1	CC(=O)c1cccc(NC(=O)CN)c1	-38.3	-38.2